Reaction enthalpies from bond strengths, calculated (isolated molecules, 298.15 K, bond dissociation enthalpies in kcal/mol, from a machine-learned potential, ±0.6 kcal/mol):

[N-]=[N+]=NC1CC(Cc2ccccc2)CO1 + ClCl → [N-]=[N+]=NC1CC(Cc2ccccc2)C(Cl)O1 + Cl; broken C-H in [N-]=[N+]=NC1CC(Cc2ccccc2)CO1 95.1, Cl-Cl in ClCl 57.8; formed C-Cl in [N-]=[N+]=NC1CC(Cc2ccccc2)C(Cl)O1 83.2, H-Cl in Cl 103.0; ΔH 152.9 - 186.2 = -33.3 kcal/mol